Bond strengths of O=C(C1CCOCC1)C1CCCSC1O, computed (isolated molecules, 298.15 K, from a machine-learned potential, ±3 kJ/mol)

bond: radicals formed | bond dissociation enthalpy (kJ/mol)
C-C: O=[C]C1CCOCC1 + OC1[CH]CCCS1 | 343
C-C: O=[C]C1CCCSC1O + [CH]1CCOCC1 | 345
C-H: O=C([C]1CCOCC1)C1CCCSC1O + hydrogen atom, [H] | 365
C-H: O=C([C]1CCCSC1O)C1CCOCC1 + hydrogen atom, [H] | 374
C-O: O=C(C1[CH]SCCC1)C1CCOCC1 + hydroxyl radical, [OH] | 376
C-H: O=C(C1CCOCC1)C1CCCS[C]1O + hydrogen atom, [H] | 385
C-H: O=C(C1CCOCC1)C1CC[CH]SC1O + hydrogen atom, [H] | 396
C-H: O=C(C1C[CH]OCC1)C1CCCSC1O + hydrogen atom, [H] | 401
C-H: O=C(C1CCOCC1)C1C[CH]CSC1O + hydrogen atom, [H] | 408
C-H: O=C(C1CCOCC1)C1[CH]CCSC1O + hydrogen atom, [H] | 416
C-H: O=C(C1[CH]COCC1)C1CCCSC1O + hydrogen atom, [H] | 423
O-H: [O]C1SCCCC1C(=O)C1CCOCC1 + hydrogen atom, [H] | 433